Enthalpies of isomers (calculated, isolated molecules, 298.15 K):

**C11H15ClN2O2S (±1.1 kJ/mol)**

isomer: relative enthalpy (kJ/mol)
- CS[C@H](C(=O)CCc1cc(Cl)cnn1)[C@@H](C)O: 0
- CS[C@H](C(=O)CCc1cc(Cl)cnn1)[C@H](C)O: 4

**C9H14N2O2 (±2 kJ/mol)**

- C=C[C@H](N/C=C\CC(C)=O)C(N)=O: 0
- O[C@H](c1ncon1)C1CCCCC1: 37
- CC#CC/N=C(\CNC(C)=O)OC: 121

**C6H11NO (±0.8 kJ/mol)**

- C=CC/C(=N\C)OC: 0
- C=CC/C(=N/C)OC: 17

**C11H10O2 (±1 kJ/mol)**

- C#C/C=C/OCC(=C)c1ccco1: 0
- C#C/C=C\OCC(=C)c1ccco1: 1

**C13H14N2O2 (±3 kJ/mol)**

- CC(=O)CCNC(=O)Cc1ccc(C#N)cc1: 0
- Nc1ccc([C@H]2C(=O)NC(=O)[C@@H]2C2CC2)cc1: 12
- COc1ccc(-c2ccc(NC(C)=O)[nH]2)cc1: 32
- CN(C)[C@H]1COC(=O)[C@@H]1c1ccc(C#N)cc1: 89
- C#Cc1cc(C(=O)C[C@H]2CCOCN2)ccn1: 272

**C9H10O3 (±0.9 kJ/mol)**

- CC#CCC(=O)/C=C(\O)C(C)=O: 0
- CC#CCC(=O)/C=C(/O)C(C)=O: 37